Distorted molecules, calculated positions (Å) and forces (meV/Å, ±9). Atoms in the order of the SMILES, hydrogens last

CO[C@@H]1CC[C@@H](c2ccc(C#N)cc2)CC1

Energy above the relaxed shape: 398 meV

atom	x (Å)	y (Å)	z (Å)	Fx (meV/Å)	Fy (meV/Å)	Fz (meV/Å)
C1	2.920	0.373	-2.842	155	-222	-582
O2	2.655	0.433	-1.484	4	-333	828
C3	2.056	1.641	-1.047	1496	743	686
C4	2.044	1.581	0.502	-9	873	-544
C5	0.734	1.074	1.084	439	-2032	-163
C6	0.141	-0.059	0.148	2146	857	686
C7	-0.976	-0.792	0.763	503	-1570	288
C8	-0.885	-2.184	0.955	-896	471	-34
C9	-1.970	-2.881	1.523	1719	-931	-496
C10	-3.085	-2.238	1.954	-438	2946	-115
C11	-4.172	-2.922	2.542	103	-223	-85
N12	-5.034	-3.536	2.998	-590	-282	330
C13	-3.149	-0.802	1.803	-168	-1612	184
C14	-2.098	-0.134	1.213	-1024	600	205
C15	-0.183	0.569	-1.185	-1897	952	-267
C16	0.668	1.803	-1.560	-767	-879	826
H17	2.007	0.323	-3.424	-280	-116	-273
H18	3.520	-0.523	-3.043	-189	295	134
H19	3.462	1.254	-3.169	299	239	-131
H20	2.734	2.493	-1.370	-734	-715	210
H21	2.265	2.575	0.901	-218	108	-121
H22	2.892	1.002	0.813	276	-649	78
H23	0.931	0.645	2.082	-255	251	-313
H24	0.017	1.851	1.179	-659	779	152
H25	0.979	-0.761	-0.003	-300	174	57
H26	-0.008	-2.720	0.610	-85	30	89
H27	-1.912	-3.955	1.637	58	13	-28
H28	-4.043	-0.299	2.137	33	150	17
H29	-2.176	0.938	1.073	4	-12	52
H30	-0.146	-0.175	-1.947	288	-627	-678
H31	-1.280	0.848	-1.166	1092	44	-60
H32	0.638	1.976	-2.600	-12	61	-1304
H33	0.219	2.669	-1.114	-96	616	371

Bond to hydrogen, length, relaxed length, force on H away from its neighbour:
C1–H17 1.084 1.094 388
C1–H18 1.097 1.087 -369
C1–H19 1.085 1.095 383
C3–H20 1.136 1.096 -1034
C4–H21 1.094 1.089 10
C4–H22 1.073 1.090 591
C5–H23 1.104 1.090 -426
C5–H24 1.062 1.094 1029
C6–H25 1.104 1.092 -346
C8–H26 1.084 1.082 -112
C9–H27 1.082 1.080 -13
C13–H28 1.079 1.081 48
C14–H29 1.084 1.083 -19
C15–H30 1.066 1.092 933
C15–H31 1.132 1.092 -1048
C16–H32 1.055 1.089 1296
C16–H33 1.073 1.093 692

COC(=O)C/N=C/F

Energy above the relaxed shape: 1004 meV

atom	x (Å)	y (Å)	z (Å)	Fx (meV/Å)	Fy (meV/Å)	Fz (meV/Å)
C1	1.385	0.589	2.144	2223	-2795	-900
O2	0.806	1.031	0.909	321	-163	367
C3	0.102	0.096	0.262	-115	-181	-66
O4	-0.072	-1.023	0.666	-10	65	-34
C5	-0.389	0.628	-1.070	33	4	-25
N6	-1.603	-0.026	-1.512	3	12	16
C7	-1.497	-1.222	-1.850	-22	-2	-7
F8	-2.577	-1.892	-2.243	10	9	4
H9	0.604	0.282	2.834	148	-287	-82
H10	1.928	1.442	2.532	209	-153	-81
H11	2.255	-0.500	1.914	-2791	3499	793
H12	0.437	0.494	-1.777	-17	2	17
H13	-0.566	1.695	-0.980	-7	2	-3
H14	-0.610	-1.847	-1.881	15	-10	1

Bond to hydrogen, length, relaxed length, force on H away from its neighbour:
C1–H9 1.086 1.086 -77
C1–H10 1.083 1.083 -45
C1–H11 1.413 1.087 -4545
C5–H12 1.095 1.095 -24
C5–H13 1.085 1.085 3
C7–H14 1.086 1.086 18